Conformers, computed (isolated molecules, atoms numbered as in the SMILES, hydrogens last, from a machine-learned potential, ±0.4 kJ/mol)

CN(/C=N/O)c1cnccn1

conformer: shape | energy above the lowest (kJ/mol)
1: C1-N2-C3-N4 -1°; C3-N4-O5-H16 179°; C1-N2-C6-C7 0° | 0.00
2: C1-N2-C3-N4 6°; C3-N4-O5-H16 177°; C1-N2-C6-C7 -167° | 4.68
3: C1-N2-C3-N4 -179°; C3-N4-O5-H16 -180°; C1-N2-C6-C7 -179° | 9.87

CN(/C=N\O)c1cnccn1

1: C1-N2-C3-N4 -41°; C3-N4-O5-H16 -176°; C1-N2-C6-C7 7° | 0.00
2: C1-N2-C3-N4 47°; C3-N4-O5-H16 178°; C1-N2-C6-C7 -175° | 0.64
3: C1-N2-C3-N4 -48°; C3-N4-O5-H16 -177°; C1-N2-C6-C7 175° | 0.74
4: C1-N2-C3-N4 -141°; C3-N4-O5-H16 177°; C1-N2-C6-C7 -158° | 2.97